**Calculated conformers (isolated molecules, atoms numbered as in the SMILES, hydrogens last, ±0.1 kcal/mol)**

CC(=O)[C@@H]1CC(=O)N(S(C)(=O)=O)C1:

conformer,shape,ΔE (kcal/mol)
1,C1-C2-C4-C5 -84°; C6-N8-S9-C10 -60°,0.00
2,C1-C2-C4-C5 -162°; C6-N8-S9-C10 -61°,0.08
3,C1-C2-C4-C5 -161°; C6-N8-S9-C10 -59°,0.10
4,C1-C2-C4-C5 -178°; C6-N8-S9-C10 65°,0.48
5,C1-C2-C4-C5 -61°; C6-N8-S9-C10 64°,0.82

CC(=O)[C@@H]1CC(=O)N(S)C1:

conformer,shape,ΔE (kcal/mol)
1,C1-C2-C4-C5 -169°; C6-N8-S9-H17 -78°,0.00
2,C1-C2-C4-C5 -166°; C6-N8-S9-H17 80°,0.70
3,C1-C2-C4-C5 -68°; C6-N8-S9-H17 -7°,1.20
4,C1-C2-C4-C5 -75°; C6-N8-S9-H17 10°,1.68
5,C1-C2-C4-C5 57°; C6-N8-S9-H17 1°,1.99

CC(=O)N1C[C@@H](C(=O)O)CC1=O:

conformer,shape,ΔE (kcal/mol)
1,C1-C2-N4-C5 180°; C5-C6-C7-O8 104°; C6-C7-O9-H19 178°,0.00
2,C1-C2-N4-C5 -179°; C5-C6-C7-O8 103°; C6-C7-O9-H19 178°,0.14
3,C1-C2-N4-C5 -180°; C5-C6-C7-O8 25°; C6-C7-O9-H19 -177°,0.22
4,C1-C2-N4-C5 -177°; C5-C6-C7-O8 6°; C6-C7-O9-H19 -179°,0.49
5,C1-C2-N4-C5 180°; C5-C6-C7-O8 -115°; C6-C7-O9-H19 -179°,0.90

CC(=O)N1C[C@@H](C(F)(F)F)CC1=O:

conformer,shape,ΔE (kcal/mol)
1,C1-C2-N4-C5 180°; C5-C6-C7-F8 61°,0.00
2,C1-C2-N4-C5 -178°; C5-C6-C7-F8 -62°,0.08
3,C1-C2-N4-C5 -1°; C5-C6-C7-F8 -58°,8.05

CC(=O)N1C[C@@H](C)CC1=O:

conformer,shape,ΔE (kcal/mol)
1,C1-C2-N4-C5 179°,0.00
2,C1-C2-N4-C5 -179°,0.15
3,C1-C2-N4-C5 -1°,8.07

CC(=O)N1C[C@@H](C=O)CC1=O:

conformer,shape,ΔE (kcal/mol)
1,C1-C2-N4-C5 -179°; C5-C6-C7-O8 120°,0.00
2,C1-C2-N4-C5 -177°; C5-C6-C7-O8 -4°,0.43
3,C1-C2-N4-C5 180°; C5-C6-C7-O8 -121°,0.71
4,C1-C2-N4-C5 -180°; C5-C6-C7-O8 1°,0.82
5,C1-C2-N4-C5 -180°; C5-C6-C7-O8 -127°,1.40